Electron affinities of radicals, calculated (isolated molecules, 298.15 K, ±1.8 kJ/mol):

| radical | anion | electron affinity (kJ/mol) |
| --- | --- | --- |
| CB(C)[CH]C#N | CB(C)[CH-]C#N | 263 |
| CB(C)[CH]C(=O)O | CB(C)[CH-]C(=O)O | 260 |
| CB(C)CC([O])=O | CB(C)CC(=O)[O-] | 326 |
| CB(C)[CH]C(C)=O | CB(C)[CH-]C(C)=O | 249 |
| CB(C)[CH]C(N)=O | CB(C)[CH-]C(N)=O | 241 |
| CB(C)CC([NH])=O | CB(C)CC([NH-])=O | 272 |